## Bond dissociation enthalpies, computed (gas phase, 298.15 K, machine-learned potential, ±0.5 kcal/mol)

### C[Si](C)(C)c1cnc[nH]1

| bond | radicals formed | bond dissociation enthalpy (kcal/mol) |
| --- | --- | --- |
| C-Si | methyl radical, [CH3] + C[Si](C)c1cnc[nH]1 | 91.7 |
| N-H | C[Si](C)(C)C1=CN=C[N]1 + hydrogen atom, [H] | 97.6 |
| C-H | [CH2][Si](C)(C)c1cnc[nH]1 + hydrogen atom, [H] | 101.0 |
| C-Si | C[Si](C)C + [c]1cnc[nH]1 | 114.1 |
| C-H | C[Si](C)(C)c1cn[c][nH]1 + hydrogen atom, [H] | 116.6 |
| C-H | C[Si](C)(C)c1[c]nc[nH]1 + hydrogen atom, [H] | 116.9 |

### C=Cc1ccc(-c2ccccc2)o1

| bond | radicals formed | bond dissociation enthalpy (kcal/mol) |
| --- | --- | --- |
| C-H | C=[C]c1ccc(-c2ccccc2)o1 + hydrogen atom, [H] | 102.9 |
| C-H | C=Cc1ccc(-c2c[c]ccc2)o1 + hydrogen atom, [H] | 112.7 |
| C-H | C=Cc1ccc(-c2[c]cccc2)o1 + hydrogen atom, [H] | 112.7 |
| C-H | [CH]=Cc1ccc(-c2ccccc2)o1 + hydrogen atom, [H] | 112.8 |
| C-H | C=Cc1ccc(-c2cc[c]cc2)o1 + hydrogen atom, [H] | 113.1 |
| C-H | C=Cc1c[c]c(-c2ccccc2)o1 + hydrogen atom, [H] | 119.6 |
| C-H | C=Cc1[c]cc(-c2ccccc2)o1 + hydrogen atom, [H] | 120.0 |
| C-C | vinyl radical, [CH]=C + [c]1ccc(-c2ccccc2)o1 | 126.7 |
| C-C | C=Cc1cc[c]o1 + phenyl radical, [c]1ccccc1 | 128.0 |